Calculated bond lengths and angles (gas phase, atoms numbered as in the SMILES, hydrogens last):

**CN(c1cccc2nccnc12)[C@H]1CC[C@H]2CCC[C@H]2CC1**

bond: length (Å)
C1-N2: 1.448
N2-C3: 1.391
C3:C4: 1.385
C4:C5: 1.411
C5:C6: 1.368
C6:C7: 1.413
C7:N8: 1.363
N8:C9: 1.311
C9:C10: 1.412
C10:N11: 1.312
N11:C12: 1.359
N2-C13: 1.476
C13-C14: 1.530
C14-C15: 1.538
C15-C16: 1.526
C16-C17: 1.538
C17-C18: 1.525
C18-C19: 1.524
C19-C20: 1.536
C20-C21: 1.525
C21-C22: 1.532
C12:C3: 1.442
C22-C13: 1.524
C12:C7: 1.420
C20-C16: 1.569
C1-H23: 1.089
C1-H24: 1.097
C1-H25: 1.087
C4-H26: 1.079
C5-H27: 1.081
C6-H28: 1.080
C9-H29: 1.083
C10-H30: 1.083
C13-H31: 1.084
C14-H32: 1.094
C14-H33: 1.092
C15-H34: 1.091
C15-H35: 1.093
C16-H36: 1.094
C17-H37: 1.094
C17-H38: 1.090
C18-H39: 1.089
C18-H40: 1.093
C19-H41: 1.090
C19-H42: 1.095
C20-H43: 1.094
C21-H44: 1.093
C21-H45: 1.092
C22-H46: 1.093
C22-H47: 1.091

angle: value (degrees)
C1-N2-C3: 116.1
C1-N2-C13: 115.0
C3-N2-C13: 117.6
N2-C3-C4: 122.4
N2-C3-C12: 120.3
C4-C3-C12: 117.2
C3-C4-C5: 122.1
C4-C5-C6: 121.4
C5-C6-C7: 118.7
C6-C7-N8: 118.1
C6-C7-C12: 120.7
N8-C7-C12: 121.1
C7-N8-C9: 116.7
N8-C9-C10: 122.2

**CN(c1cccc2nncnc12)[C@@H]1CCN1**

bond: length (Å)
C1-N2: 1.450
N2-C3: 1.386
C3:C4: 1.384
C4:C5: 1.414
C5:C6: 1.366
C6:C7: 1.413
C7:N8: 1.362
N8:N9: 1.300
N9:C10: 1.359
C10:N11: 1.311
N11:C12: 1.352
N2-C13: 1.446
C13-C14: 1.535
C14-C15: 1.539
C15-N16: 1.484
C12:C3: 1.439
N16-C13: 1.482
C12:C7: 1.415
C1-H17: 1.093
C1-H18: 1.089
C1-H19: 1.086
C4-H20: 1.079
C5-H21: 1.081
C6-H22: 1.079
C10-H23: 1.081
C13-H24: 1.086
C14-H25: 1.085
C14-H26: 1.087
C15-H27: 1.088
C15-H28: 1.092
N16-H29: 1.012

angle: value (degrees)
C1-N2-C3: 117.2
C1-N2-C13: 115.3
C3-N2-C13: 119.5
N2-C3-C4: 122.6
N2-C3-C12: 120.4
C4-C3-C12: 116.8
C3-C4-C5: 122.3
C4-C5-C6: 121.5
C5-C6-C7: 118.0
C6-C7-N8: 117.8
C6-C7-C12: 121.3
N8-C7-C12: 120.8
C7-N8-N9: 119.2
N8-N9-C10: 118.1

**CN(c1ccccc1)[C@@H](CO)[C@@H]1C[C@H](F)C[C@H](C(C)(C)CC=O)C1**

bond: length (Å)
C1-N2: 1.450
N2-C3: 1.407
C3:C4: 1.400
C4:C5: 1.393
C5:C6: 1.387
C6:C7: 1.393
C7:C8: 1.386
N2-C9: 1.474
C9-C10: 1.527
C10-O11: 1.410
C9-C12: 1.534
C12-C13: 1.530
C13-C14: 1.512
C14-F15: 1.395
C14-C16: 1.512
C16-C17: 1.531
C17-C18: 1.560
C18-C19: 1.528
C18-C20: 1.535
C18-C21: 1.537
C21-C22: 1.501
C22=O23: 1.207
C17-C24: 1.527
C8:C3: 1.404
C24-C12: 1.528
C1-H25: 1.088
C1-H26: 1.097
C1-H27: 1.087
C4-H28: 1.080
C5-H29: 1.081
C6-H30: 1.080
C7-H31: 1.081
C8-H32: 1.081
C9-H33: 1.089
C10-H34: 1.097
C10-H35: 1.087
O11-H36: 0.965
C12-H37: 1.097
C13-H38: 1.090
C13-H39: 1.094
C14-H40: 1.095
C16-H41: 1.089
C16-H42: 1.089
C17-H43: 1.099
C19-H44: 1.092
C19-H45: 1.091
C19-H46: 1.087
C20-H47: 1.091
C20-H48: 1.092
C20-H49: 1.091
C21-H50: 1.096
C21-H51: 1.098
C22-H52: 1.107
C24-H53: 1.090
C24-H54: 1.096

angle: value (degrees)
C1-N2-C3: 116.8
C1-N2-C9: 115.0
C3-N2-C9: 118.1
N2-C3-C4: 121.8
N2-C3-C8: 120.2
C4-C3-C8: 118.0
C3-C4-C5: 120.7
C4-C5-C6: 120.9
C5-C6-C7: 118.7
C6-C7-C8: 120.9
C7-C8-C3: 120.8
N2-C9-C10: 108.5
N2-C9-C12: 113.5
C10-C9-C12: 113.7

**CN(c1ccccc1)C(F)(F)F**

bond: length (Å)
C1-N2: 1.463
N2-C3: 1.436
C3:C4: 1.393
C4:C5: 1.388
C5:C6: 1.391
C6:C7: 1.389
C7:C8: 1.391
N2-C9: 1.404
C9-F10: 1.329
C9-F11: 1.353
C9-F12: 1.335
C8:C3: 1.392
C1-H13: 1.085
C1-H14: 1.085
C1-H15: 1.092
C4-H16: 1.079
C5-H17: 1.081
C6-H18: 1.081
C7-H19: 1.081
C8-H20: 1.080

angle: value (degrees)
C1-N2-C3: 115.8
C1-N2-C9: 112.7
C3-N2-C9: 114.6
N2-C3-C4: 118.8
N2-C3-C8: 121.5
C4-C3-C8: 119.8
C3-C4-C5: 120.0
C4-C5-C6: 120.3
C5-C6-C7: 119.6
C6-C7-C8: 120.3
C7-C8-C3: 120.0
N2-C9-F10: 111.7
N2-C9-F11: 113.7
N2-C9-F12: 110.4

**CN(c1ccccc1)[C@@]1(C)CO[C@@H]1S(=O)(=O)N[C@H]1CCCCN1**

bond: length (Å)
C1-N2: 1.459
N2-C3: 1.397
C3:C4: 1.405
C4:C5: 1.387
C5:C6: 1.390
C6:C7: 1.388
C7:C8: 1.390
N2-C9: 1.451
C9-C10: 1.524
C9-C11: 1.546
C11-O12: 1.449
O12-C13: 1.426
C13-S14: 1.799
S14=O15: 1.430
S14=O16: 1.426
S14-N17: 1.611
N17-C18: 1.454
C18-C19: 1.521
C19-C20: 1.524
C20-C21: 1.523
C21-C22: 1.518
C22-N23: 1.464
C8:C3: 1.404
C13-C9: 1.553
N23-C18: 1.457
C1-H24: 1.094
C1-H25: 1.086
C1-H26: 1.089
C4-H27: 1.079
C5-H28: 1.081
C6-H29: 1.080
C7-H30: 1.081
C8-H31: 1.078
C10-H32: 1.090
C10-H33: 1.089
C10-H34: 1.090
C11-H35: 1.088
C11-H36: 1.090
C13-H37: 1.094
N17-H38: 1.008
C18-H39: 1.096
C19-H40: 1.094
C19-H41: 1.089
C20-H42: 1.094
C20-H43: 1.090
C21-H44: 1.092
C21-H45: 1.090
C22-H46: 1.101
C22-H47: 1.089
N23-H48: 1.015

angle: value (degrees)
C1-N2-C3: 116.5
C1-N2-C9: 115.0
C3-N2-C9: 119.0
N2-C3-C4: 119.7
N2-C3-C8: 122.8
C4-C3-C8: 117.5
C3-C4-C5: 121.0
C4-C5-C6: 121.1
C5-C6-C7: 118.5
C6-C7-C8: 121.1
C7-C8-C3: 120.9
N2-C9-C10: 113.6
N2-C9-C11: 114.6
N2-C9-C13: 111.4

**CN(c1ccccc1)[C@@]1(C)CO[C@H]1S(=O)(=O)N[C@@H]1CCCCN1**

bond: length (Å)
C1-N2: 1.467
N2-C3: 1.420
C3:C4: 1.395
C4:C5: 1.393
C5:C6: 1.387
C6:C7: 1.393
C7:C8: 1.386
N2-C9: 1.455
C9-C10: 1.525
C9-C11: 1.541
C11-O12: 1.451
O12-C13: 1.424
C13-S14: 1.801
S14=O15: 1.429
S14=O16: 1.427
S14-N17: 1.624
N17-C18: 1.472
C18-C19: 1.520
C19-C20: 1.527
C20-C21: 1.525
C21-C22: 1.526
C22-N23: 1.465
C8:C3: 1.401
C13-C9: 1.562
N23-C18: 1.458
C1-H24: 1.086
C1-H25: 1.086
C1-H26: 1.094
C4-H27: 1.079
C5-H28: 1.081
C6-H29: 1.080
C7-H30: 1.081
C8-H31: 1.082
C10-H32: 1.090
C10-H33: 1.089
C10-H34: 1.089
C11-H35: 1.090
C11-H36: 1.089
C13-H37: 1.092
N17-H38: 1.018
C18-H39: 1.093
C19-H40: 1.089
C19-H41: 1.094
C20-H42: 1.090
C20-H43: 1.094
C21-H44: 1.091
C21-H45: 1.094
C22-H46: 1.093
C22-H47: 1.089
N23-H48: 1.017

angle: value (degrees)
C1-N2-C3: 113.4
C1-N2-C9: 113.8
C3-N2-C9: 117.6
N2-C3-C4: 123.9
N2-C3-C8: 117.7
C4-C3-C8: 118.4
C3-C4-C5: 120.5
C4-C5-C6: 120.7
C5-C6-C7: 119.1
C6-C7-C8: 120.4
C7-C8-C3: 120.9
N2-C9-C10: 115.3
N2-C9-C11: 115.6
N2-C9-C13: 116.5